# Bond strengths (calculated, gas phase, 298.15 K, from a machine-learned potential, ±2 kJ/mol)

## CCC1C=CC(CCl)C=C1

| bond | radicals formed | bond dissociation enthalpy (kJ/mol) |
| --- | --- | --- |
| C-H | CCC1C=[C]C(CCl)C=C1 + hydrogen atom ([H]) | 459.6 |
| C-H | CCC1[C]=CC(CCl)C=C1 + hydrogen atom ([H]) | 459.2 |
| C-H | [CH2]CC1C=CC(CCl)C=C1 + hydrogen atom ([H]) | 426.2 |
| C-H | C[CH]C1C=CC(CCl)C=C1 + hydrogen atom ([H]) | 415.7 |
| C-H | CCC1C=CC([CH]Cl)C=C1 + hydrogen atom ([H]) | 410.1 |
| C-C | methyl radical ([CH3]) + [CH2]C1C=CC(CCl)C=C1 | 379.2 |
| C-Cl | [CH2]C1C=CC(CC)C=C1 + chlorine atom ([Cl]) | 359.1 |
| C-H | CC[C]1C=CC(CCl)C=C1 + hydrogen atom ([H]) | 315.3 |
| C-H | CCC1C=C[C](CCl)C=C1 + hydrogen atom ([H]) | 311.8 |
| C-C | ethyl radical ([CH2]C) + ClCC1C=C[CH]C=C1 | 270.5 |
| C-C | CCC1C=C[CH]C=C1 + [CH2]Cl | 268.8 |

## CN=C(CC(C)(C)C)OC

| bond | radicals formed | bond dissociation enthalpy (kJ/mol) |
| --- | --- | --- |
| C-H | [CH2]C(C)(C)CC(=NC)OC + hydrogen atom ([H]) | 429.5 |
| C-H | [CH2]OC(CC(C)(C)C)=NC + hydrogen atom ([H]) | 412.1 |
| C-O | CN=[C]CC(C)(C)C + methoxy radical (C[O]) | 396.1 |
| C-C | CN=[C]OC + [CH2]C(C)(C)C | 391.8 |
| C-H | CN=C([CH]C(C)(C)C)OC + hydrogen atom ([H]) | 391.1 |
| C-H | [CH2]N=C(CC(C)(C)C)OC + hydrogen atom ([H]) | 373.3 |
| C-C | CN=C(C[C](C)C)OC + methyl radical ([CH3]) | 363.9 |
| C-C | [CH2]C(=NC)OC + tert-butyl radical (C[C](C)C) | 333.5 |
| C-N | methyl radical ([CH3]) + COC(=[N])CC(C)(C)C | 328.8 |
| C-O | CN=C([O])CC(C)(C)C + methyl radical ([CH3]) | 299.1 |

## CCc1nnsn1

| bond | radicals formed | bond dissociation enthalpy (kJ/mol) |
| --- | --- | --- |
| C-C | ethyl radical ([CH2]C) + [c]1nnsn1 | 459.6 |
| C-H | [CH2]Cc1nnsn1 + hydrogen atom ([H]) | 428.6 |
| C-H | C[CH]c1nnsn1 + hydrogen atom ([H]) | 371.2 |
| C-C | methyl radical ([CH3]) + [CH2]c1nnsn1 | 338.0 |